Electron affinities of radicals, calculated (gas phase, 298.15 K, machine-learned potential, ±0.5 kcal/mol)

radical: anion; electron affinity (kcal/mol)
C=C[C](SC#N)S(C)=O: C=C[C-](SC#N)S(C)=O; 60.5
[CH2]S(=O)C(C=C)SC#N: C=CC(SC#N)S([CH2-])=O; 58.6
[C]#CC=CSC(C=C)C1CCC1: [C-]#CC=CSC(C=C)C1CCC1; 73.0
[C]#CC=CSCC=C: [C-]#CC=CSCC=C; 71.0
[C]#CCC(C=C)SC=C: [C-]#CCC(C=C)SC=C; 72.1